# Bonds broken and formed (computed, gas phase, 298.15 K, bond dissociation enthalpies in kJ/mol, from a machine-learned potential, ±2 kJ/mol)

C#CCCC(O)C1CO1 + CCl -> C#CCCC + OC(Cl)C1CO1; broken C-C in C#CCCC(O)C1CO1 359.1, C-Cl in CCl 349.7; formed C-C in C#CCCC 379.0, C-Cl in OC(Cl)C1CO1 336.6; ΔH 708.8 - 715.6 = -6.8 kJ/mol